**Enthalpies of isomers of C12H13BrF3N3O4 (calculated, gas phase, 298.15 K, ±0.014 eV)**

isomer: relative enthalpy (eV)
CO[C@@H]1C[C@@](Br)(C#N)[C@H]([C@@H](O)c2ncon2)[C@]1(CO)C(F)(F)F: 0.047
CO[C@@H]1C[C@@](Br)(C#N)[C@H]([C@@H](O)c2ncon2)[C@@]1(CO)C(F)(F)F: 0.016
CO[C@@H]1C[C@@](Br)(C#N)[C@@H]([C@@H](O)c2ncon2)[C@@]1(CO)C(F)(F)F: 0.000